**Enthalpies of isomers, computed (isolated molecules, 298.15 K)**

**C14H23BO4 (±0.013 eV)**

| isomer | enthalpy above the lowest of these (eV) |
| --- | --- |
| CC(=O)[C@@H]1C[C@@H]2CCC[C@@H](OC3(B(O)O)CC3)[C@]21C | 0.560 |
| CC(=O)[C@@H]1C[C@@H]2CCC[C@@H](OC3(B(O)O)CC3)[C@@]21C | 0.071 |
| CC(=O)[C@@H]1C[C@H]2CCC[C@@H](OC3(B(O)O)CC3)[C@]21C | 0.280 |
| CC(=O)[C@@H]1C[C@@H]2CCC[C@H](OC3(B(O)O)CC3)[C@@]21C | 0.000 |

**C13H19BrF6O3 (±0.014 eV)**

| isomer | enthalpy above the lowest of these (eV) |
| --- | --- |
| CC(C)(C)O[C@@H]1C[C@@H](OC(F)(F)F)[C@@](Br)(C(F)(F)F)[C@@](C)(O)C1 | 0.038 |
| CC(C)(C)O[C@@H]1C[C@@H](OC(F)(F)F)[C@](Br)(C(F)(F)F)[C@@](C)(O)C1 | 0.044 |
| CC(C)(C)O[C@@H]1C[C@@H](OC(F)(F)F)[C@](Br)(C(F)(F)F)[C@](C)(O)C1 | 0.131 |
| CC(C)(C)O[C@@H]1C[C@H](OC(F)(F)F)[C@@](Br)(C(F)(F)F)[C@@](C)(O)C1 | 0.000 |

**C11H9NOS (±0.03 eV)**

| isomer | enthalpy above the lowest of these (eV) |
| --- | --- |
| CC(=O)C(=S)Cc1ccc(C#N)cc1 | 1.632 |
| NC(=O)c1ccc(-c2ccccc2)s1 | 0.278 |
| C(=C/c1ccco1)/C=N/c1cccs1 | 2.597 |
| O=Cc1nc(Cc2ccccc2)cs1 | 1.131 |
| CSc1ccc2ccc(C=O)nc2c1 | 0.880 |
| NC(=O)c1cccc2ccc(S)cc12 | 0.000 |
| CSc1ccc2ccc(C=O)cc2n1 | 0.738 |

**C15H25N3 (±0.012 eV)**

| isomer | enthalpy above the lowest of these (eV) |
| --- | --- |
| CC[C@@H]1CC[C@H](NCc2cccnc2)C[C@@H]1CN | 0.064 |
| CC[C@@H]1CC[C@@H](NCc2cccnc2)C[C@H]1CN | 0.000 |
| CC[C@@H]1CC[C@H](NCc2cccnc2)C[C@H]1CN | 0.190 |
| CC[C@@H]1CC[C@@H](NCc2cccnc2)C[C@@H]1CN | 0.093 |